**Effects of one substituent (calculated, isolated molecules, 298.15 K, machine-learned potential, ±0.5 kcal/mol)**

Bond dissociation enthalpy

substituent	molecule	product	bond dissociation enthalpy (kcal/mol)
methyl	Cc1cccc(C(=O)OCN(C)C)c1	Cc1c[c]cc(C(=O)OCN(C)C)c1 + [H]	112.7
hydroxymethyl	CN(C)COC(=O)c1cccc(CO)c1	CN(C)COC(=O)c1c[c]cc(CO)c1 + [H]	112.8
hydroxy	CN(C)COC(=O)c1cccc(O)c1	CN(C)COC(=O)c1c[c]cc(O)c1 + [H]	112.9
carbamoyl	CN(C)COC(=O)c1cccc(C(N)=O)c1	CN(C)COC(=O)c1c[c]cc(C(N)=O)c1 + [H]	113.1
acetoxy	CC(=O)Oc1cccc(C(=O)OCN(C)C)c1	CC(=O)Oc1c[c]cc(C(=O)OCN(C)C)c1 + [H]	113.1
chloro	CN(C)COC(=O)c1cccc(Cl)c1	CN(C)COC(=O)c1c[c]cc(Cl)c1 + [H]	113.1
methylsulfonyl	CN(C)COC(=O)c1cccc(S(C)(=O)=O)c1	CN(C)COC(=O)c1c[c]cc(S(C)(=O)=O)c1 + [H]	113.4
cyano	CN(C)COC(=O)c1cccc(C#N)c1	CN(C)COC(=O)c1c[c]cc(C#N)c1 + [H]	113.6

substituent	molecule	product	bond dissociation enthalpy (kcal/mol)
methoxy	COCC(=O)Cc1ccccc1	CO[CH]C(=O)Cc1ccccc1 + [H]	84.3
acetoxy	CC(=O)OCC(=O)Cc1ccccc1	CC(=O)O[CH]C(=O)Cc1ccccc1 + [H]	89.4
chloro	O=C(CCl)Cc1ccccc1	O=C([CH]Cl)Cc1ccccc1 + [H]	90.0
carbamoyl	NC(=O)CC(=O)Cc1ccccc1	NC(=O)[CH]C(=O)Cc1ccccc1 + [H]	91.1
bromo	O=C(CBr)Cc1ccccc1	O=C([CH]Br)Cc1ccccc1 + [H]	91.7
benzyl	O=C(CCc1ccccc1)Cc1ccccc1	O=C([CH]Cc1ccccc1)Cc1ccccc1 + [H]	93.3
nitro	O=C(Cc1ccccc1)C[N+](=O)[O-]	O=C([CH][N+](=O)[O-])Cc1ccccc1 + [H]	95.6
methylsulfonyl	CS(=O)(=O)CC(=O)Cc1ccccc1	CS(=O)(=O)[CH]C(=O)Cc1ccccc1 + [H]	99.6

Deprotonation enthalpy

substituent	molecule	product	deprotonation enthalpy (kcal/mol)
formyl	[N-]=[N+]=NC(=O)CC(=O)CC=O	[N-]=[N+]=NC(=O)CC(=O)[CH-]C=O	327.6
cyano	N#CCC(=O)CC(=O)N=[N+]=[N-]	N#C[CH-]C(=O)CC(=O)N=[N+]=[N-]	327.8
carbamoyl	[N-]=[N+]=NC(=O)CC(=O)CC(N)=O	[N-]=[N+]=NC(=O)CC(=O)[CH-]C(N)=O	331.9
acetamido	CC(=O)NCC(=O)CC(=O)N=[N+]=[N-]	CC(=O)N[CH-]C(=O)CC(=O)N=[N+]=[N-]	342.4
tert-butyl	CC(C)(C)CC(=O)CC(=O)N=[N+]=[N-]	CC(C)(C)[CH-]C(=O)CC(=O)N=[N+]=[N-]	352.1
isopropyl	CC(C)CC(=O)CC(=O)N=[N+]=[N-]	CC(C)[CH-]C(=O)CC(=O)N=[N+]=[N-]	353.8
methoxy	COCC(=O)CC(=O)N=[N+]=[N-]	CO[CH-]C(=O)CC(=O)N=[N+]=[N-]	355.4
H	CC(=O)CC(=O)N=[N+]=[N-]	[CH2-]C(=O)CC(=O)N=[N+]=[N-]	356.3